Reaction energies (calculated, isolated molecules, 298.15 K, ±0.8 kcal/mol)

reaction,ΔH (kcal/mol),Gibbs energy of reaction (kcal/mol)
O=CC(CCC(=O)O)c1cccs1 + ClCl (chlorine) -> O=CC(CCC(=O)O)c1ccc(Cl)s1 + Cl (hydrogen chloride),-24.9,-24.4
O=CC(CCC(=O)O)c1cccs1 + O (water) -> O=C(O)CCC(c1cccs1)C(O)O,-7.2,4.2
O=CC(CCC(=O)O)c1cccs1 + ClCl (chlorine) -> O=CC(Cl)(CCC(=O)O)c1cccs1 + Cl (hydrogen chloride),-27.2,-26.5
O=CC(CCC(=O)O)c1cccs1 + O[N+](=O)[O-] (nitric acid) -> O=CC(CCC(=O)O)c1ccc([N+](=O)[O-])s1 + O (water),-25.4,-23.8
O=CC(CCCl)C(=O)O + ClCl (chlorine) -> O=CC(CC(Cl)Cl)C(=O)O + Cl (hydrogen chloride),-26.7,-26.0
O=CC(CCCl)C(=O)O + O (water) -> O=C(O)C(CCCl)C(O)O,-9.3,2.9
O=CC(CCCl)C(=O)O + C (methane) -> CCC(C=O)C(=O)O + CCl (chloromethane),5.3,3.7
O=CC(CCCl)C(=O)O + CN (methylamine) -> CN=CC(CCCl)C(=O)O + O (water),-6.2,-4.1
O=CC(CCF)C1CCC1 + [H][H] (hydrogen) -> OCC(CCF)C1CCC1,-16.0,-7.1
O=CC(CCF)C1CCC1 + [H][H] (hydrogen) -> CCC(C)C(C=O)CCF,-32.1,-24.1
O=CC(CCF)C1CCC1 + NO (hydroxylamine) -> ON=CC(CCF)C1CCC1 + O (water),-12.8,-11.5
O=CC(CCF)C1CCC1 + CN (methylamine) -> CN=CC(CCF)C1CCC1 + O (water),-5.3,-3.9
O=CC(CCO)COC(F)(F)F + OO (hydrogen peroxide) -> O=C(O)C(CCO)COC(F)(F)F + O (water),-89.0,-87.3
O=CC(CCO)COC(F)(F)F + C (methane) -> CC(C=O)CCO + COC(F)(F)F,3.8,0.8
O=CC(CCO)COC(F)(F)F -> O=CCC(C=O)COC(F)(F)F + [H][H] (hydrogen),17.3,7.8
O=CC(CCO)COC(F)(F)F -> C=CC(C=O)COC(F)(F)F + O (water),9.6,-2.7
O=CC(CCO)Cc1ccc(F)cc1 + O[N+](=O)[O-] (nitric acid) -> O=CC(CCO)Cc1ccc(F)cc1[N+](=O)[O-] + O (water),-26.7,-25.2
O=CC(CCO)Cc1ccc(F)cc1 -> O=CCC(C=O)Cc1ccc(F)cc1 + [H][H] (hydrogen),16.1,7.1
O=CC(CCO)Cc1ccc(F)cc1 + C#N (hydrogen cyanide) -> N#CC(O)C(CCO)Cc1ccc(F)cc1,-17.5,-5.6
O=CC(CCO)Cc1ccc(F)cc1 + O (water) -> OCCC(Cc1ccc(F)cc1)C(O)O,-7.1,4.9
O=CC(CCc1ccccc1)c1ccc(Cl)cc1 + NO (hydroxylamine) -> ON=CC(CCc1ccccc1)c1ccc(Cl)cc1 + O (water),-12.6,-11.0
O=CC(CCc1ccccc1)c1ccc(Cl)cc1 + OO (hydrogen peroxide) -> O=C(O)C(CCc1ccccc1)c1ccc(Cl)cc1 + O (water),-88.6,-86.9
O=CC(CCc1ccccc1)c1ccc(Cl)cc1 + [H][H] (hydrogen) -> OCC(CCc1ccccc1)c1ccc(Cl)cc1,-16.8,-8.0
O=CC(CCc1ccccc1)c1ccc(Cl)cc1 + CO (methanol) -> COC(O)C(CCc1ccccc1)c1ccc(Cl)cc1,-12.1,1.1
O=CC(CCl)Cc1ccc([N+](=O)[O-])cc1 + CN (methylamine) -> CN=CC(CCl)Cc1ccc([N+](=O)[O-])cc1 + O (water),-6.3,-4.4
O=CC(CCl)Cc1ccc([N+](=O)[O-])cc1 + 3 [H][H] (hydrogen) -> Nc1ccc(CC(C=O)CCl)cc1 + 2 O (water),-109.3,-106.3
O=CC(CCl)Cc1ccc([N+](=O)[O-])cc1 + [H][H] (hydrogen) -> O=[N+]([O-])c1ccc(CC(CO)CCl)cc1,-18.9,-10.1
O=CC(CCl)Cc1ccc([N+](=O)[O-])cc1 + O (water) -> O=CC(CO)Cc1ccc([N+](=O)[O-])cc1 + Cl (hydrogen chloride),4.1,4.9
O=CC(CF)c1ccc(Cl)cc1 + [H][H] (hydrogen) -> OCC(CF)c1ccc(Cl)cc1,-18.4,-9.2
O=CC(CF)c1ccc(Cl)cc1 + OO (hydrogen peroxide) -> O=C(O)C(CF)c1ccc(Cl)cc1 + O (water),-88.6,-87.0
O=CC(CF)c1ccc(Cl)cc1 + C (methane) -> CCF + O=CCc1ccc(Cl)cc1,2.3,-0.1
O=CC(CF)c1ccc(Cl)cc1 + ClCl (chlorine) -> O=CC(CF)c1ccc(Cl)c(Cl)c1 + Cl (hydrogen chloride),-26.9,-26.2